Proton affinities of CSc1cccc(C#N)c1N, calculated (isolated molecules, 298.15 K, ±2 kJ/mol)

ion formed: atom | proton affinity (kJ/mol)
- CSc1cccc(C#N)c1[NH3+]: N | 856
- CSc1cccc(C#[NH+])c1N: N | 825
- C[SH+]c1cccc(C#N)c1N: S | 805